Electron affinities of radicals (calculated, gas phase, 298.15 K, ±0.5 kcal/mol)

radical,anion,electron affinity (kcal/mol)
CSC[N]C(=O)NCS(C)(=O)=O,CSC[N-]C(=O)NCS(C)(=O)=O,77.2
CSCNC(=O)[N]CS(C)(=O)=O,CSCNC(=O)[N-]CS(C)(=O)=O,81.4
CSCNC(=O)N[CH]S(C)(=O)=O,CSCNC(=O)N[CH-]S(C)(=O)=O,51.7
[CH2]S(=O)(=O)CNC(=O)NCSC,[CH2-]S(=O)(=O)CNC(=O)NCSC,63.3